# Computed proton affinities of CS(=O)(=O)c1ccccc1 (methylsulfonylbenzene) (gas phase, 298.15 K, from a machine-learned potential, ±0.02 eV)

ion formed: atom, proton affinity (eV)
- CS(=O)(=[OH+])c1ccccc1: O, 8.564